# Bonds broken and formed (computed, gas phase, 298.15 K, bond dissociation enthalpies in kcal/mol, ±0.5 kcal/mol)

CC(CBr)CN(C)C + OO → CC(O)CN(C)C + OCBr
Broken: C-C in CC(CBr)CN(C)C 89.3, O-O in OO 50.1
Formed: C-O in CC(O)CN(C)C 97.8, C-O in OCBr 95.0
ΔH = 139.4 - 192.8 = -53.4 kcal/mol

CC(CC#N)CC(N)=O + CCl → CC(N)=O + CC(CCl)CC#N
Broken: C-C in CC(CC#N)CC(N)=O 89.3, C-Cl in CCl 83.6
Formed: C-C in CC(N)=O 87.7, C-Cl in CC(CCl)CC#N 85.5
ΔH = 172.9 - 173.2 = -0.3 kcal/mol

CC(CC#N)CC1CC1 + ClCl → CC(CC#N)C(Cl)C1CC1 + Cl
Broken: C-H in CC(CC#N)CC1CC1 97.5, Cl-Cl in ClCl 57.8
Formed: C-Cl in CC(CC#N)C(Cl)C1CC1 83.8, H-Cl in Cl 103.0
ΔH = 155.3 - 186.8 = -31.5 kcal/mol

CC(CC#N)CCN + OO → CC(O)CC#N + NCCO
Broken: C-C in CC(CC#N)CCN 90.2, O-O in OO 50.1
Formed: C-O in CC(O)CC#N 97.1, C-O in NCCO 96.7
ΔH = 140.3 - 193.8 = -53.5 kcal/mol